# Bond dissociation enthalpy by substituent, calculated (gas phase, 298.15 K, ±0.02 eV)

substituent      molecule      product                  bond dissociation enthalpy (eV)
hydroxymethyl    CCCCCO        [CH2]C + [CH2]CCO        3.831
cyclopropyl      CCCCC1CC1     [CH2]C + [CH2]CC1CC1     3.836
ethynyl          C#CCCCC       C#CC[CH2] + [CH2]C       3.886
fluoro           CCCCF         [CH2]C + [CH2]CF         3.889
trifluoromethyl  CCCCC(F)(F)F  [CH2]C + [CH2]CC(F)(F)F  3.892

substituent  molecule              product                       bond dissociation enthalpy (eV)
H            CNC(=O)OCC(C)C        C[N]C(=O)OCC(C)C + [H]        4.648
carbamoyl    CC(C)COC(=O)NCC(N)=O  CC(C)COC(=O)[N]CC(N)=O + [H]  4.713
bromo        CC(C)COC(=O)NCBr      CC(C)COC(=O)[N]CBr + [H]      4.735
methoxy      COCNC(=O)OCC(C)C      COC[N]C(=O)OCC(C)C + [H]      4.740
acetyl       CC(=O)CNC(=O)OCC(C)C  CC(=O)C[N]C(=O)OCC(C)C + [H]  4.752

substituent    molecule           product                 bond dissociation enthalpy (eV)
dimethylamino  CN(C)COC(=O)OCO    CN(C)CO[C]=O + [O]CO    4.332
2-thienyl      O=C(OCO)OCc1cccs1  O=[C]OCc1cccs1 + [O]CO  4.395
vinyl          C=CCOC(=O)OCO      C=CCO[C]=O + [O]CO      4.402
isopropyl      CC(C)COC(=O)OCO    CC(C)CO[C]=O + [O]CO    4.402
H              COC(=O)OCO         CO[C]=O + [O]CO         4.413